Geometry (computed, gas phase, Å, at the energy minimum)

**C[C@]1(/C=N/O)S[C@@H](OC(F)(F)F)S[C@@H](B(O)O)[C@H]1OC(F)(F)F, C8H10BF6NO5S2**

33
C[C@]1(/C=N/O)S[C@@H](OC(F)(F)F)S[C@@H](B(O)O)[C@H]1OC(F)(F)F C8H10BF6NO5S2
F 5.3929 0.0322 1.6121
H -0.5195 -2.2564 -2.0278
H -2.9529 3.3328 0.0317
O -2.4891 2.4929 0.0572
F 3.8043 1.0979 2.6049
C -0.8206 -1.5243 1.3917
C -0.8146 -2.3129 -0.9850
N -1.5595 -3.2509 -0.5557
C -0.8242 0.1174 -0.5226
O -0.6113 3.8853 0.2923
F 3.7960 -1.0442 2.5794
S 1.4614 1.6084 0.0309
F -0.7316 0.7736 -3.9543
H 1.7171 0.0121 1.7995
H -2.4492 -4.7706 -1.1497
H -0.3435 -0.8651 2.1132
O -1.9052 -4.1158 -1.5932
H 0.3409 3.8876 0.4157
H -1.9002 -1.3842 1.4526
O -0.4383 0.2005 -1.9037
C -0.2982 1.3022 0.2926
O 3.4562 0.0504 0.6699
F -2.4531 0.7799 -2.6596
F -0.9486 2.3004 -2.4563
H -0.4280 1.0381 1.3486
C 2.0377 0.0596 0.7597
H -1.9143 0.1041 -0.4554
C 4.1010 0.0338 1.8564
C -1.1382 0.9975 -2.7189
B -1.1456 2.6453 0.1714
C -0.3283 -1.2570 -0.0266
S 1.5012 -1.4208 -0.1376
H -0.5945 -2.5498 1.6665

Rotational constants (GHz): 0.285, 0.161, 0.125

**N#CCC(=O)O/N=C/CCl, C5H5ClN2O2**

15
N#CCC(=O)O/N=C/CCl C5H5ClN2O2
O 1.0377 2.5509 1.7612
H 1.3840 0.2193 -2.0334
C 0.5233 -0.2540 -1.5723
C -0.1846 -0.5718 2.2717
C 0.4912 1.6031 1.2879
H -0.9874 -1.7493 -1.6399
N 0.1381 -1.6574 2.5002
N 0.0607 0.1333 -0.4530
H -1.4971 0.7951 1.4112
C -0.5866 0.8072 2.0065
H -0.7672 1.3209 2.9463
C -0.1648 -1.3855 -2.2454
O 0.8400 1.2091 0.0308
H 0.5301 -2.1917 -2.4607
Cl -0.8173 -0.8293 -3.8111

Rotational constants (GHz): 2.047, 0.507, 0.431